# Deprotonation enthalpies (calculated, isolated molecules, 298.15 K, machine-learned potential, ±3 kJ/mol)

## CC(=O)NC=Cn1nnc2c1C(C(C)C)CCC2

| ion formed | atom | deprotonation enthalpy (kJ/mol) |
| --- | --- | --- |
| CC(=O)[N-]C=Cn1nnc2c1C(C(C)C)CCC2 | N | 1457.4 |
| [CH2-]C(=O)NC=Cn1nnc2c1C(C(C)C)CCC2 | C | 1522.8 |

## CC(=O)NCC(=O)Nc1cc2c(cc1C(O)c1cnsn1)CCC2

| ion formed | atom | deprotonation enthalpy (kJ/mol) |
| --- | --- | --- |
| CC(=O)NCC(=O)[N-]c1cc2c(cc1C(O)c1cnsn1)CCC2 | N | 1371.1 |
| CC(=O)NCC(=O)Nc1cc2c(cc1C([O-])c1cnsn1)CCC2 | O | 1385.5 |
| CC(=O)[N-]CC(=O)Nc1cc2c(cc1C(O)c1cnsn1)CCC2 | N | 1429.3 |
| [CH2-]C(=O)NCC(=O)Nc1cc2c(cc1C(O)c1cnsn1)CCC2 | C | 1479.9 |
| CC(=O)N[CH-]C(=O)Nc1cc2c(cc1C(O)c1cnsn1)CCC2 | C | 1482.2 |

## CC(=O)NCC(C)(C)c1nncnc1Cl

| ion formed | atom | deprotonation enthalpy (kJ/mol) |
| --- | --- | --- |
| CC(=O)[N-]CC(C)(C)c1nncnc1Cl | N | 1470.6 |
| [CH2-]C(=O)NCC(C)(C)c1nncnc1Cl | C | 1561.1 |